Deprotonation enthalpies of C[Si](C)(C)OC=CN (calculated, gas phase, 298.15 K, machine-learned potential, ±0.5 kcal/mol)

ion formed: atom | deprotonation enthalpy (kcal/mol)
C[Si](C)(C)OC=C[NH-]: N | 371.6